Computed conformers (isolated molecules, atoms numbered as in the SMILES, hydrogens last, machine-learned potential, ±0.4 kJ/mol)

**NN(c1ccc(N[C@@H](C(/C=N/O)=N/O)c2ccccc2)[nH]1)C(F)F**

conformer: shape, ΔE (kJ/mol)
1: H25-N1-N2-C3 85°; N1-N2-C3-C4 -101°; C5-C6-N7-C8 103°; C6-N7-C8-C9 -174°; N7-C8-C9-C10 -154°, 0.00
2: H25-N1-N2-C3 35°; N1-N2-C3-C4 -81°; C5-C6-N7-C8 6°; C6-N7-C8-C9 68°; N7-C8-C9-C10 56°; hydrogen bond N7-H···N11 2.26 Å, 5.00
3: H25-N1-N2-C3 43°; N1-N2-C3-C4 2°; C5-C6-N7-C8 93°; C6-N7-C8-C9 66°; N7-C8-C9-C10 59°; hydrogen bond N21-H···N11 2.04 Å, 7.46
4: H25-N1-N2-C3 74°; N1-N2-C3-C4 -5°; C5-C6-N7-C8 87°; C6-N7-C8-C9 64°; N7-C8-C9-C10 62°; hydrogen bond N21-H···N11 2.10 Å, 8.63
5: H25-N1-N2-C3 73°; N1-N2-C3-C4 -1°; C5-C6-N7-C8 15°; C6-N7-C8-C9 59°; N7-C8-C9-C10 48°, 13.32

**NN(c1ccc(N[C@@H](C(/C=N/O)=N\O)c2ccccc2)[nH]1)C(F)F**

1: H25-N1-N2-C3 -73°; N1-N2-C3-C4 0°; C5-C6-N7-C8 -101°; C6-N7-C8-C9 60°; N7-C8-C9-C10 -106°, 0.00
2: H25-N1-N2-C3 82°; N1-N2-C3-C4 80°; C5-C6-N7-C8 6°; C6-N7-C8-C9 66°; N7-C8-C9-C10 49°; hydrogen bond N7-H···N11 2.21 Å, 5.40
3: H25-N1-N2-C3 86°; N1-N2-C3-C4 -112°; C5-C6-N7-C8 71°; C6-N7-C8-C9 57°; N7-C8-C9-C10 50°, 11.76
4: H25-N1-N2-C3 -158°; N1-N2-C3-C4 -107°; C5-C6-N7-C8 -121°; C6-N7-C8-C9 142°; N7-C8-C9-C10 49°, 12.31
5: H25-N1-N2-C3 92°; N1-N2-C3-C4 -19°; C5-C6-N7-C8 86°; C6-N7-C8-C9 74°; N7-C8-C9-C10 -150°; hydrogen bond N21-H···O14 2.28 Å, 15.54